Geometry, computed (isolated molecules, Å, at the energy minimum):

SC/C=C\c1cccc(Br)c1, C9H9BrS:

20
SC/C=C\c1cccc(Br)c1 C9H9BrS
S 3.603 -0.121 1.111
C 2.217 1.058 0.960
C 1.866 1.326 -0.462
C 0.756 0.929 -1.099
C -0.356 0.125 -0.564
C -0.177 -0.944 0.319
C -1.268 -1.671 0.780
C -2.558 -1.355 0.371
C -2.729 -0.305 -0.520
Br -4.471 0.134 -1.108
C -1.653 0.428 -0.994
H 3.110 -1.035 0.267
H 2.596 1.965 1.429
H 1.366 0.707 1.535
H 2.589 1.908 -1.021
H 0.629 1.259 -2.124
H 0.818 -1.231 0.629
H -1.113 -2.498 1.458
H -3.409 -1.916 0.724
H -1.816 1.238 -1.691

Rotational constants (GHz): 2.312, 0.234, 0.217

C=Cc1cc(C(N)=O)no1, C6H6N2O2:

16
C=Cc1cc(C(N)=O)no1 C6H6N2O2
C 1.100 1.378 2.997
C 0.276 0.464 2.479
C 0.134 0.213 1.058
C -0.644 -0.653 0.356
C -0.301 -0.389 -0.990
C -0.855 -1.058 -2.202
N -0.359 -0.604 -3.372
O -1.688 -1.937 -2.098
N 0.605 0.553 -1.091
O 0.889 0.942 0.204
H 1.722 1.995 2.366
H 1.162 1.520 4.065
H -0.345 -0.150 3.116
H -1.355 -1.371 0.721
H 0.338 0.118 -3.384
H -0.681 -1.022 -4.225

Rotational constants (GHz): 4.571, 0.734, 0.632

NCCOC(=O)[C@H](O)CN, C5H12N2O3:

22
NCCOC(=O)[C@H](O)CN C5H12N2O3
N -2.424 -0.646 1.184
C -1.176 -0.919 1.887
C -0.311 -1.834 1.056
O 0.055 -1.181 -0.181
C 1.136 -0.403 -0.135
O 1.829 -0.236 0.840
C 1.401 0.278 -1.460
O 2.546 1.084 -1.346
C 0.206 1.134 -1.884
N -0.165 2.176 -0.944
H -3.022 -0.047 1.736
H -2.239 -0.158 0.317
H -1.408 -1.439 2.817
H -0.595 -0.028 2.148
H 0.594 -2.117 1.587
H -0.871 -2.711 0.747
H 1.562 -0.505 -2.209
H 2.899 0.937 -0.460
H -0.652 0.486 -2.064
H 0.470 1.603 -2.831
H -0.482 1.783 -0.067
H 0.645 2.746 -0.736

Rotational constants (GHz): 2.039, 0.886, 0.725

C#CCc1cnc(C(F)(F)F)[nH]1, C7H5F3N2:

17
C#CCc1cnc(C(F)(F)F)[nH]1 C7H5F3N2
C -0.726 1.596 2.882
C 0.175 1.520 2.087
C 1.244 1.363 1.101
C 0.805 0.549 -0.077
C 1.242 0.489 -1.375
N 0.548 -0.464 -2.079
C -0.294 -0.967 -1.213
C -1.308 -2.022 -1.506
F -2.264 -1.588 -2.328
F -1.906 -2.400 -0.362
F -0.766 -3.101 -2.058
N -0.182 -0.396 0.013
H -1.511 1.690 3.592
H 2.101 0.893 1.585
H 1.574 2.342 0.754
H 2.015 1.076 -1.840
H -0.748 -0.583 0.824

Rotational constants (GHz): 1.787, 0.567, 0.470